Conformers (computed, isolated molecules, atoms numbered as in the SMILES, hydrogens last, ±0.4 kJ/mol):

C[S@@](=O)/C=C\[C@@H]1C[C@@H]1c1cccs1:

| conformer | shape | energy above the lowest (kJ/mol) |
| --- | --- | --- |
| 1 | C1-S2-C4-C5 -120°; C4-C5-C6-C7 -148°; C7-C8-C9-C10 27° | 0.00 |
| 2 | C1-S2-C4-C5 152°; C4-C5-C6-C7 -178°; C7-C8-C9-C10 -137° | 4.01 |

C[S@@](=O)/C=C/[C@@H]1C[C@@H]1c1ccncc1:

| conformer | shape | energy above the lowest (kJ/mol) |
| --- | --- | --- |
| 1 | C1-S2-C4-C5 -115°; C4-C5-C6-C7 3°; C7-C8-C9-C10 27° | 0.00 |
| 2 | C1-S2-C4-C5 120°; C4-C5-C6-C7 -151°; C7-C8-C9-C10 7° | 6.58 |
| 3 | C1-S2-C4-C5 -119°; C4-C5-C6-C7 117°; C7-C8-C9-C10 163° | 8.77 |

C[S@@](=O)/C=C/[C@H]1C[C@@H]1c1ccncc1:

| conformer | shape | energy above the lowest (kJ/mol) |
| --- | --- | --- |
| 1 | C1-S2-C4-C5 -118°; C4-C5-C6-C7 13°; C7-C8-C9-C10 -31° | 0.00 |
| 2 | C1-S2-C4-C5 -118°; C4-C5-C6-C7 -85°; C7-C8-C9-C10 42° | 6.67 |
| 3 | C1-S2-C4-C5 124°; C4-C5-C6-C7 -79°; C7-C8-C9-C10 29° | 11.80 |

CS[C@@H]1C[C@@H]1/C=C/C(C)C:

| conformer | shape | energy above the lowest (kJ/mol) |
| --- | --- | --- |
| 1 | C1-S2-C3-C4 145°; C4-C5-C6-C7 146°; C6-C7-C8-C9 120° | 0.00 |
| 2 | C1-S2-C3-C4 144°; C4-C5-C6-C7 147°; C6-C7-C8-C9 -122° | 0.70 |
| 3 | C1-S2-C3-C4 145°; C4-C5-C6-C7 145°; C6-C7-C8-C9 -3° | 0.88 |
| 4 | C1-S2-C3-C4 -75°; C4-C5-C6-C7 148°; C6-C7-C8-C9 -118° | 4.35 |
| 5 | C1-S2-C3-C4 -75°; C4-C5-C6-C7 148°; C6-C7-C8-C9 -123° | 5.11 |

CS[C@@H]1C[C@H]1/C=C\C(C)C:

| conformer | shape | energy above the lowest (kJ/mol) |
| --- | --- | --- |
| 1 | C1-S2-C3-C4 143°; C4-C5-C6-C7 -153°; C6-C7-C8-C9 132° | 0.00 |
| 2 | C1-S2-C3-C4 -75°; C4-C5-C6-C7 128°; C6-C7-C8-C9 119° | 5.96 |
| 3 | C1-S2-C3-C4 143°; C4-C5-C6-C7 -61°; C6-C7-C8-C9 120° | 7.68 |
| 4 | C1-S2-C3-C4 -74°; C4-C5-C6-C7 -58°; C6-C7-C8-C9 120° | 7.95 |
| 5 | C1-S2-C3-C4 143°; C4-C5-C6-C7 -77°; C6-C7-C8-C9 116° | 8.33 |

CS[C@@H]1C[C@@H]1/C=C/CCO:

| conformer | shape | energy above the lowest (kJ/mol) |
| --- | --- | --- |
| 1 | C1-S2-C3-C4 148°; C4-C5-C6-C7 14°; C6-C7-C8-C9 105°; C7-C8-C9-O10 -60°; C8-C9-O10-H24 62° | 0.00 |
| 2 | C1-S2-C3-C4 -71°; C4-C5-C6-C7 24°; C6-C7-C8-C9 103°; C7-C8-C9-O10 -64°; C8-C9-O10-H24 58° | 5.59 |
| 3 | C1-S2-C3-C4 146°; C4-C5-C6-C7 146°; C6-C7-C8-C9 15°; C7-C8-C9-O10 65°; C8-C9-O10-H24 -51° | 11.00 |
| 4 | C1-S2-C3-C4 145°; C4-C5-C6-C7 146°; C6-C7-C8-C9 120°; C7-C8-C9-O10 62°; C8-C9-O10-H24 -178° | 11.11 |
| 5 | C1-S2-C3-C4 145°; C4-C5-C6-C7 145°; C6-C7-C8-C9 115°; C7-C8-C9-O10 178°; C8-C9-O10-H24 -63° | 12.09 |